## Calculated conformers (isolated molecules, atoms numbered as in the SMILES, hydrogens last, ±0.1 kcal/mol)

### CS(=O)(=O)CC(=O)CC1CCC1

| conformer | shape | energy above the lowest (kcal/mol) |
| --- | --- | --- |
| 1 | C1-S2-C5-C6 68°; S2-C5-C6-O7 -85°; C5-C6-C8-C9 -168°; C6-C8-C9-C10 172° | 0.00 |
| 2 | C1-S2-C5-C6 -68°; S2-C5-C6-O7 83°; C5-C6-C8-C9 -180°; C6-C8-C9-C10 70° | 0.36 |
| 3 | C1-S2-C5-C6 -69°; S2-C5-C6-O7 85°; C5-C6-C8-C9 168°; C6-C8-C9-C10 -73° | 0.61 |
| 4 | C1-S2-C5-C6 -67°; S2-C5-C6-O7 86°; C5-C6-C8-C9 -75°; C6-C8-C9-C10 -64° | 1.06 |

### O=[N+]([O-])C(=S)C[C@@H]1CO1

| conformer | shape | energy above the lowest (kcal/mol) |
| --- | --- | --- |
| 1 | O1-N2-C4-S5 63°; N2-C4-C6-C7 62°; C4-C6-C7-C8 -90° | 0.00 |
| 2 | O1-N2-C4-S5 -139°; N2-C4-C6-C7 59°; C4-C6-C7-C8 143° | 0.52 |
| 3 | O1-N2-C4-S5 -139°; N2-C4-C6-C7 -89°; C4-C6-C7-C8 -87° | 0.61 |
| 4 | O1-N2-C4-S5 136°; N2-C4-C6-C7 102°; C4-C6-C7-C8 -98° | 0.72 |

### C#C/C=C/OCC(=C)N(C)C

| conformer | shape | energy above the lowest (kcal/mol) |
| --- | --- | --- |
| 1 | C3-C4-O5-C6 0°; C4-O5-C6-C7 179°; O5-C6-C7-C8 101°; C6-C7-N9-C10 40° | 0.00 |
| 2 | C3-C4-O5-C6 179°; C4-O5-C6-C7 -67°; O5-C6-C7-C8 109°; C6-C7-N9-C10 177° | 0.72 |
| 3 | C3-C4-O5-C6 -1°; C4-O5-C6-C7 -178°; O5-C6-C7-C8 12°; C6-C7-N9-C10 -179° | 1.27 |
| 4 | C3-C4-O5-C6 -4°; C4-O5-C6-C7 80°; O5-C6-C7-C8 -118°; C6-C7-N9-C10 -178° | 1.46 |
| 5 | C3-C4-O5-C6 180°; C4-O5-C6-C7 176°; O5-C6-C7-C8 101°; C6-C7-N9-C10 178° | 1.82 |

### C#C/C=C\OCC(=C)N(C)C

| conformer | shape | energy above the lowest (kcal/mol) |
| --- | --- | --- |
| 1 | C3-C4-O5-C6 -166°; C4-O5-C6-C7 69°; O5-C6-C7-C8 -109°; C6-C7-N9-C10 -177° | 0.00 |
| 2 | C3-C4-O5-C6 -168°; C4-O5-C6-C7 67°; O5-C6-C7-C8 -109°; C6-C7-N9-C10 -36° | 0.01 |
| 3 | C3-C4-O5-C6 -164°; C4-O5-C6-C7 -176°; O5-C6-C7-C8 104°; C6-C7-N9-C10 178° | 1.33 |
| 4 | C3-C4-O5-C6 -171°; C4-O5-C6-C7 175°; O5-C6-C7-C8 103°; C6-C7-N9-C10 177° | 1.36 |

### COC(=O)CC(C)(C)c1ccccc1

| conformer | shape | energy above the lowest (kcal/mol) |
| --- | --- | --- |
| 1 | C1-O2-C3-O4 4°; O2-C3-C5-C6 107°; C3-C5-C6-C7 71°; C5-C6-C9-C10 -66° | 0.00 |
| 2 | C1-O2-C3-O4 -1°; O2-C3-C5-C6 -106°; C3-C5-C6-C7 52°; C5-C6-C9-C10 62° | 0.67 |
| 3 | C1-O2-C3-O4 3°; O2-C3-C5-C6 63°; C3-C5-C6-C7 -82°; C5-C6-C9-C10 -125° | 0.99 |

### COC(=O)c1nnnn1[C@@H](O)N(C(C)=O)P(C)C

| conformer | shape | energy above the lowest (kcal/mol) |
| --- | --- | --- |
| 1 | C1-O2-C3-O4 1°; O2-C3-C5-N6 31°; N8-N9-C10-O11 -115°; N9-C10-O11-H23 75°; N9-C10-N12-C13 -77°; hydrogen bond O11-H···O15 1.80 Å | 0.00 |
| 2 | C1-O2-C3-O4 0°; O2-C3-C5-N6 11°; N8-N9-C10-O11 135°; N9-C10-O11-H23 59°; N9-C10-N12-C13 154°; hydrogen bond O11-H···O4 1.78 Å | 2.43 |
| 3 | C1-O2-C3-O4 -1°; O2-C3-C5-N6 -22°; N8-N9-C10-O11 -14°; N9-C10-O11-H23 48°; N9-C10-N12-C13 132° | 3.02 |
| 4 | C1-O2-C3-O4 -1°; O2-C3-C5-N6 -19°; N8-N9-C10-O11 -15°; N9-C10-O11-H23 48°; N9-C10-N12-C13 132° | 3.03 |
| 5 | C1-O2-C3-O4 -1°; O2-C3-C5-N6 -5°; N8-N9-C10-O11 -122°; N9-C10-O11-H23 -72°; N9-C10-N12-C13 -76°; hydrogen bond O11-H···O4 1.88 Å | 3.39 |